# Enthalpies of isomers (calculated, gas phase, 298.15 K)

## C14H20O (±1 kJ/mol)

| isomer | ΔH relative to the lowest isomer listed (kJ/mol) |
| --- | --- |
| CC[C@@H]1CCC[C@@H](Cc2ccccc2)O1 | 10 |
| CC[C@@H]1CCC[C@H](Cc2ccccc2)O1 | 0 |

## C3H7BN2O3 (±0.8 kJ/mol)

| isomer | ΔH relative to the lowest isomer listed (kJ/mol) |
| --- | --- |
| NC(=O)[C@@H]1N[C@H]1B(O)O | 6 |
| NC(=O)[C@@H]1N[C@@H]1B(O)O | 0 |

## C3H3FN4O2S (±2 kJ/mol)

| isomer | ΔH relative to the lowest isomer listed (kJ/mol) |
| --- | --- |
| O=[N+]([O-])CNc1nc(F)ns1 | 188 |
| NS(=O)(=O)c1cc(F)nnn1 | 157 |
| NS(=O)(=O)c1nncc(F)n1 | 96 |
| NC(=O)O[C@@H](F)c1nnns1 | 0 |

## C11H21Cl (±0.9 kJ/mol)

| isomer | ΔH relative to the lowest isomer listed (kJ/mol) |
| --- | --- |
| CC(C)(C)[C@H]1CC[C@@H](CCl)CC1 | 6 |
| CC(C)(C)[C@H]1CC[C@H](CCl)CC1 | 0 |